Computed reaction energies (isolated molecules, 298.15 K, machine-learned potential, ±0.03 eV)

reaction,type,reaction enthalpy (eV),ΔG (eV),log10 K
O=C(CC1CC1)C(F)(F)F + O → OC(O)(CC1CC1)C(F)(F)F,hydration of the carbonyl group,-0.521,0.016,-0.3
O=C(CC1CC1)C(F)(F)F + CO → COC(O)(CC1CC1)C(F)(F)F,addition of methanol to the carbonyl group,-0.611,-0.007,0.1
O=C(CC1CC1)C(F)(F)F + CN → CN=C(CC1CC1)C(F)(F)F + O,imine formation with methylamine,-0.161,-0.082,1.4
O=C(CC1CC1)C(F)(F)F + NO → ON=C(CC1CC1)C(F)(F)F + O,oxime formation,-0.572,-0.482,8.2
O=C(CC1CCC1)c1ccc([N+](=O)[O-])cc1 + C → Cc1ccc([N+](=O)[O-])cc1 + O=CCC1CCC1,exchange of groups with methane,0.375,0.222,-3.8
O=C(CC1CCC1)c1ccc([N+](=O)[O-])cc1 + ClCl → O=C(CC1CCC1)c1ccc([N+](=O)[O-])c(Cl)c1 + Cl,chlorination of the aromatic ring,-0.957,-0.933,15.8
O=C(CC1CCC1)c1ccc([N+](=O)[O-])cc1 + O[N+](=O)[O-] → O=C(CC1CCC1)c1ccc([N+](=O)[O-])c([N+](=O)[O-])c1 + O,nitration of the aromatic ring with nitric acid,-0.813,-0.743,12.6
O=C(CC1CCC1)c1ccc([N+](=O)[O-])cc1 + NO → O=[N+]([O-])c1ccc(C(CC2CCC2)=NO)cc1 + O,oxime formation,-0.450,-0.367,6.2